Calculated positions (nm) and forces (kJ/mol/nm, ±9), distorted molecules. Atoms in the order of the SMILES, hydrogens last

Nc1ccc(C[C@@H](N)c2ccco2)cc1

Energy above the relaxed shape: 30.6 kJ/mol

{"atoms": ["N", "C", "C", "C", "C", "C", "C", "N", "C", "C", "C", "C", "O", "C", "C", "H", "H", "H", "H", "H", "H", "H", "H", "H", "H", "H", "H", "H", "H"],
 "positions": [[0.2569, -0.3313, 0.0666], [0.2119, -0.2102, 0.0309], [0.1483, -0.1237, 0.1242], [0.0985, -0.0026, 0.083], [0.1085, 0.0412, -0.0499], [0.0502, 0.1715, -0.0926], [-0.1012, 0.1633, -0.1189], [-0.1274, 0.0672, -0.2289], [-0.1769, 0.1313, 0.0076], [-0.2522, 0.0227, 0.0454], [-0.2941, 0.0505, 0.1827], [-0.2368, 0.171, 0.2152], [-0.1655, 0.2228, 0.1052], [0.1684, -0.0433, -0.141], [0.2176, -0.1695, -0.1049], [0.3277, -0.3748, 0.0107], [0.28, -0.3439, 0.1662], [0.1428, -0.1558, 0.2303], [0.054, 0.0645, 0.1571], [0.1006, 0.2072, -0.1814], [0.0677, 0.2472, -0.0179], [-0.1314, 0.2627, -0.1488], [-0.2233, 0.0605, -0.2474], [-0.0907, -0.0228, -0.2033], [-0.2739, -0.0608, -0.0154], [-0.3544, -0.012, 0.2461], [-0.2403, 0.2332, 0.3011], [0.177, -0.0153, -0.2459], [0.2637, -0.2338, -0.1762]],
 "forces": [[933.0, -2071.0, 2053.0], [-1059.0, 2208.0, -1183.0], [652.0, -1119.0, 242.0], [-175.0, 748.0, 196.0], [-65.0, -77.0, 412.0], [-136.0, -51.0, -27.0], [-105.0, -765.0, -224.0], [1590.0, 1181.0, 780.0], [-58.0, -938.0, -749.0], [330.0, 1667.0, 1004.0], [953.0, 696.0, -767.0], [-50.0, -563.0, -1338.0], [-826.0, -559.0, 1571.0], [384.0, -935.0, -638.0], [-347.0, 740.0, 1495.0], [47.0, 85.0, -336.0], [-361.0, 184.0, -898.0], [-23.0, 305.0, -786.0], [59.0, -250.0, -230.0], [-64.0, -31.0, -376.0], [-37.0, 236.0, 439.0], [-223.0, 237.0, -346.0], [-1403.0, -194.0, -200.0], [-14.0, -294.0, 65.0], [-184.0, -604.0, -310.0], [9.0, 72.0, 54.0], [33.0, 267.0, 339.0], [-82.0, 132.0, 217.0], [223.0, -304.0, -461.0]]}

C#C/C=C\OCOc1ccccc1

Energy above the relaxed shape: 40.1 kJ/mol

{"atoms": ["C", "C", "C", "C", "O", "C", "O", "C", "C", "C", "C", "C", "C", "H", "H", "H", "H", "H", "H", "H", "H", "H", "H"],
 "positions": [[0.2558, -0.3474, 0.125], [0.1878, -0.3348, 0.0246], [0.1098, -0.3148, -0.0918], [0.0843, -0.1912, -0.147], [0.1364, -0.0798, -0.0982], [0.1015, 0.0326, -0.1739], [-0.0357, 0.0637, -0.1524], [-0.0762, 0.1171, -0.0364], [-0.2038, 0.1752, -0.0377], [-0.2552, 0.2283, 0.0791], [-0.18, 0.2305, 0.1977], [-0.0561, 0.1722, 0.192], [0.0024, 0.1161, 0.077], [0.3123, -0.363, 0.2121], [0.0595, -0.4012, -0.1376], [0.0256, -0.1877, -0.2333], [0.1163, 0.019, -0.2779], [0.1626, 0.1162, -0.1304], [-0.26, 0.1703, -0.1306], [-0.3555, 0.2706, 0.0794], [-0.218, 0.2744, 0.2858], [0.0102, 0.1693, 0.2859], [0.0967, 0.0659, 0.0803]],
 "forces": [[-818.0, 52.0, -1171.0], [596.0, 66.0, 815.0], [-749.0, 975.0, -730.0], [868.0, -3245.0, 1421.0], [568.0, 670.0, -161.0], [-464.0, 1700.0, 2806.0], [556.0, -613.0, -2172.0], [108.0, 394.0, 401.0], [69.0, -371.0, 42.0], [-422.0, 395.0, 176.0], [-50.0, -516.0, -1558.0], [2566.0, -259.0, 1982.0], [-1296.0, 423.0, 647.0], [272.0, -36.0, 383.0], [354.0, 500.0, 197.0], [-855.0, 368.0, -1117.0], [-18.0, -181.0, -922.0], [-349.0, -706.0, -663.0], [41.0, 121.0, 236.0], [206.0, -68.0, -88.0], [-282.0, 270.0, 738.0], [-1178.0, 109.0, -1360.0], [278.0, -48.0, 95.0]]}

O=C(COc1ccccc1)SCc1ccco1

Energy above the relaxed shape: 85.1 kJ/mol

{"atoms": ["O", "C", "C", "O", "C", "C", "C", "C", "C", "C", "S", "C", "C", "C", "C", "C", "O", "H", "H", "H", "H", "H", "H", "H", "H", "H", "H", "H", "H"],
 "positions": [[-0.1932, 0.217, -0.0263], [-0.1111, 0.1725, -0.103], [-0.1517, 0.0872, -0.2223], [-0.0478, 0.0073, -0.2727], [-0.0144, -0.1042, -0.2], [-0.0679, -0.1355, -0.0755], [-0.0251, -0.2512, -0.0105], [0.0693, -0.3347, -0.0683], [0.1223, -0.3018, -0.1929], [0.081, -0.1871, -0.2587], [0.0976, 0.2073, -0.0889], [0.0605, 0.2887, 0.0685], [0.0497, 0.1948, 0.1822], [-0.0551, 0.1501, 0.256], [-0.0012, 0.054, 0.3478], [0.1317, 0.048, 0.3218], [0.1648, 0.1332, 0.2212], [-0.1797, 0.1548, -0.303], [-0.2391, 0.0286, -0.1935], [-0.1401, -0.0716, -0.0269], [-0.0663, -0.2749, 0.0866], [0.1018, -0.4241, -0.017], [0.1962, -0.3656, -0.239], [0.121, -0.1597, -0.3553], [-0.0236, 0.3575, 0.0678], [0.1538, 0.3445, 0.0727], [-0.1574, 0.1811, 0.2446], [-0.054, -0.0021, 0.4227], [0.2127, -0.0082, 0.3643]],
 "forces": [[1770.0, -367.0, -926.0], [457.0, 396.0, 500.0], [474.0, -147.0, -137.0], [-176.0, 165.0, 56.0], [53.0, -29.0, 52.0], [-1.0, 36.0, -24.0], [-22.0, -17.0, 37.0], [19.0, -28.0, 20.0], [-15.0, 34.0, -20.0], [-18.0, 2.0, -10.0], [-3734.0, -554.0, -229.0], [1255.0, 181.0, 291.0], [16.0, -2.0, -115.0], [30.0, -16.0, -3.0], [14.0, 12.0, -2.0], [-35.0, -12.0, 22.0], [-52.0, 13.0, 14.0], [30.0, 55.0, 48.0], [9.0, -15.0, 31.0], [5.0, -12.0, 14.0], [9.0, 10.0, -13.0], [-8.0, 24.0, -14.0], [8.0, -9.0, -1.0], [1.0, -4.0, 11.0], [-7.0, -134.0, -369.0], [-78.0, 432.0, 740.0], [-4.0, 0.0, 18.0], [-2.0, -12.0, 10.0], [1.0, -2.0, -2.0]]}

O/N=C\C=C\Br

Energy above the relaxed shape: 497.7 kJ/mol

{"atoms": ["O", "N", "C", "C", "C", "Br", "H", "H", "H", "H"],
 "positions": [[-0.1536, -0.0179, 0.1802], [-0.1174, 0.103, 0.0987], [-0.0615, 0.074, 0.0159], [0.0516, -0.0338, -0.0137], [0.1136, -0.0263, -0.1248], [0.2275, -0.1858, -0.1596], [-0.233, 0.0021, 0.2196], [-0.0415, 0.1663, -0.0549], [0.0116, -0.1424, 0.0343], [0.1408, 0.0518, -0.1792]],
 "forces": [[3434.0, -651.0, -936.0], [-18638.0, 5873.0, 23846.0], [20443.0, -4806.0, -25035.0], [-7328.0, -2972.0, 3666.0], [2665.0, -4354.0, 105.0], [-550.0, 1040.0, -246.0], [-2524.0, 1223.0, 1261.0], [-146.0, -1408.0, 756.0], [1943.0, 2940.0, -1034.0], [702.0, 3117.0, -2383.0]]}

CC(=O)[C@@H](O)/C=C/c1ccc(F)cc1

Energy above the relaxed shape: 52.9 kJ/mol

{"atoms": ["C", "C", "O", "C", "O", "C", "C", "C", "C", "C", "C", "F", "C", "C", "H", "H", "H", "H", "H", "H", "H", "H", "H", "H", "H"],
 "positions": [[0.0374, 0.281, -0.2385], [0.1497, 0.1782, -0.2356], [0.263, 0.2164, -0.2331], [0.117, 0.034, -0.2255], [0.2316, -0.0401, -0.2163], [0.0255, 0.0048, -0.1109], [0.0588, -0.0652, -0.0034], [-0.0272, -0.097, 0.1111], [-0.1508, -0.0302, 0.1324], [-0.2277, -0.0613, 0.2455], [-0.1852, -0.1665, 0.3268], [-0.2669, -0.1916, 0.4351], [-0.0668, -0.225, 0.3065], [0.012, -0.1953, 0.2023], [0.0003, 0.294, -0.1413], [-0.044, 0.2394, -0.2997], [0.0698, 0.3712, -0.2803], [0.0645, 0.0074, -0.3188], [0.3057, 0.0249, -0.2202], [-0.074, 0.0469, -0.1187], [0.1592, -0.1087, -0.0038], [-0.1843, 0.0448, 0.0612], [-0.3197, -0.0142, 0.2609], [-0.0416, -0.3062, 0.3817], [0.1022, -0.2466, 0.1878]],
 "forces": [[-363.0, -2391.0, -1311.0], [-1361.0, 1850.0, 497.0], [1588.0, -83.0, -139.0], [-640.0, -914.0, -330.0], [1764.0, 35.0, -45.0], [-809.0, 662.0, -54.0], [772.0, -687.0, 157.0], [-636.0, 550.0, -196.0], [445.0, -517.0, 525.0], [1247.0, -835.0, -1284.0], [-2591.0, 2447.0, 611.0], [1068.0, -334.0, -836.0], [255.0, -3492.0, 3486.0], [131.0, 1367.0, -1748.0], [-456.0, 257.0, 1353.0], [49.0, 263.0, 192.0], [585.0, 1207.0, -450.0], [-119.0, 85.0, 44.0], [-575.0, -585.0, 31.0], [-61.0, 24.0, -73.0], [-306.0, 117.0, 142.0], [48.0, -80.0, 303.0], [-1116.0, 581.0, 373.0], [-7.0, 1016.0, -1080.0], [1088.0, -541.0, -167.0]]}

CN(/C=C/c1ccc(C#N)cc1)CCCO

Energy above the relaxed shape: 64.6 kJ/mol

{"atoms": ["C", "N", "C", "C", "C", "C", "C", "C", "C", "N", "C", "C", "C", "C", "C", "O", "H", "H", "H", "H", "H", "H", "H", "H", "H", "H", "H", "H", "H", "H", "H", "H"],
 "positions": [[0.0957, 0.2966, -0.013], [0.1047, 0.1822, 0.0768], [0.077, 0.0587, 0.0269], [0.0503, 0.0263, -0.1013], [0.0234, -0.1096, -0.1512], [-0.006, -0.2216, -0.0619], [-0.0338, -0.343, -0.1108], [-0.0232, -0.3666, -0.2456], [-0.052, -0.5009, -0.299], [-0.0697, -0.6092, -0.339], [0.004, -0.265, -0.3353], [0.0307, -0.1347, -0.2884], [0.0921, 0.201, 0.2175], [-0.0467, 0.2468, 0.2615], [-0.1513, 0.1396, 0.2275], [-0.1178, 0.0095, 0.2854], [0.1305, 0.3828, 0.0366], [0.162, 0.2786, -0.1012], [-0.0051, 0.3096, -0.0477], [0.0741, -0.0205, 0.1002], [0.0565, 0.1008, -0.1792], [-0.0117, -0.2004, 0.0418], [-0.0591, -0.4219, -0.0445], [0.008, -0.2859, -0.4446], [0.0454, -0.0557, -0.3517], [0.1218, 0.1184, 0.2686], [0.1666, 0.2808, 0.2474], [-0.0755, 0.337, 0.2127], [-0.0473, 0.2651, 0.3632], [-0.1553, 0.1227, 0.1204], [-0.2545, 0.1723, 0.2601], [-0.1307, 0.0154, 0.3791]],
 "forces": [[788.0, -1598.0, -574.0], [219.0, -244.0, -825.0], [-263.0, -359.0, -200.0], [24.0, -407.0, -574.0], [273.0, -802.0, 1178.0], [486.0, 3215.0, -992.0], [145.0, -890.0, 371.0], [-667.0, -1600.0, -1977.0], [256.0, 128.0, 215.0], [64.0, 879.0, 281.0], [524.0, 745.0, -1028.0], [-1066.0, -2409.0, 1809.0], [227.0, 4027.0, -363.0], [-255.0, -1772.0, -1687.0], [-636.0, -242.0, 835.0], [-158.0, 937.0, -998.0], [283.0, 969.0, 601.0], [-531.0, 131.0, 611.0], [-604.0, 222.0, -291.0], [45.0, 60.0, 262.0], [-72.0, 182.0, -13.0], [-117.0, -22.0, 732.0], [-176.0, -577.0, 356.0], [-62.0, 117.0, 1008.0], [500.0, 1639.0, -1612.0], [612.0, -2518.0, 1179.0], [-685.0, -609.0, -240.0], [-130.0, 790.0, -481.0], [40.0, 365.0, 2151.0], [20.0, -53.0, -58.0], [1019.0, -363.0, -235.0], [-102.0, 60.0, 558.0]]}

CC(C)(C)[C@@H]1CN([N+](=O)[O-])CCO1

Energy above the relaxed shape: 32.0 kJ/mol

{"atoms": ["C", "C", "C", "C", "C", "C", "N", "N", "O", "O", "C", "C", "O", "H", "H", "H", "H", "H", "H", "H", "H", "H", "H", "H", "H", "H", "H", "H", "H"],
 "positions": [[0.0077, -0.0973, -0.236], [0.0941, -0.0367, -0.1255], [0.2205, -0.1211, -0.1093], [0.1336, 0.1061, -0.1629], [0.0173, -0.0409, 0.0073], [-0.1161, 0.0323, 0.0046], [-0.1753, 0.0256, 0.1382], [-0.3055, 0.0743, 0.1445], [-0.3461, 0.1096, 0.2539], [-0.3702, 0.0738, 0.0411], [-0.0893, 0.0721, 0.2464], [0.0346, -0.0069, 0.2286], [0.1004, 0.0135, 0.1087], [-0.0792, -0.0355, -0.2587], [-0.027, -0.1971, -0.2089], [0.0664, -0.106, -0.3276], [0.2762, -0.1229, -0.203], [0.2847, -0.0806, -0.0315], [0.1954, -0.2241, -0.0831], [0.1953, 0.1043, -0.2527], [0.1908, 0.1527, -0.0829], [0.0466, 0.1682, -0.1842], [-0.0029, -0.1462, 0.0317], [-0.1022, 0.1367, -0.025], [-0.1845, -0.0153, -0.0647], [-0.0721, 0.1799, 0.2379], [-0.1377, 0.0514, 0.3413], [0.1125, 0.0358, 0.3088], [0.0248, -0.1094, 0.2557]],
 "forces": [[31.0, 22.0, -37.0], [-72.0, -13.0, -57.0], [-31.0, -27.0, 2.0], [-3.0, -12.0, 33.0], [143.0, 9.0, -553.0], [-17.0, 49.0, -16.0], [-518.0, 178.0, -17.0], [-42.0, 11.0, -88.0], [24.0, -7.0, 12.0], [-43.0, -2.0, -21.0], [-807.0, -64.0, -528.0], [3561.0, 2200.0, 3580.0], [-509.0, -331.0, -761.0], [7.0, -9.0, 2.0], [-5.0, -8.0, 0.0], [-14.0, -7.0, 16.0], [4.0, 3.0, -3.0], [20.0, 3.0, 11.0], [3.0, 16.0, -2.0], [9.0, 2.0, -10.0], [-2.0, 4.0, -9.0], [-1.0, 5.0, -1.0], [16.0, 5.0, -6.0], [3.0, -18.0, 0.0], [16.0, -2.0, 5.0], [111.0, -60.0, -2.0], [89.0, -61.0, -8.0], [-1561.0, -868.0, -1358.0], [-414.0, -1018.0, -182.0]]}